## Proton affinities of Nc1ccc(C2NC(=O)C2C2CC2)cc1, computed (gas phase, 298.15 K, from a machine-learned potential, ±0.03 eV)

ion formed: atom, proton affinity (eV)
- Nc1ccc(C2NC(=[OH+])C2C2CC2)cc1: O, 9.357
- [NH3+]c1ccc(C2NC(=O)C2C2CC2)cc1: N, 9.053